**Enthalpies of homolysis, computed (gas phase, 298.15 K, some bonds left out, ±2 kJ/mol)**

**COC(=O)C1CCCC(N(C)C)C1**

bond: radicals formed, enthalpy of homolysis (kJ/mol)
- C-O: methyl radical ([CH3]) + CN(C)C1CCCC(C([O])=O)C1, 364.4
- C-O: methoxy radical (C[O]) + CN(C)C1CCCC([C]=O)C1, 418.1
- C-C: CO[C]=O + CN(C)C1C[CH]CCC1, 389.5
- C-N: COC(=O)C1C[CH]CCC1 + C[N]C, 325.3
- C-N: C[N]C1CCCC(C(=O)OC)C1 + methyl radical ([CH3]), 321.5
- C-H: [CH2]OC(=O)C1CCCC(N(C)C)C1 + hydrogen atom ([H]), 415.1
- C-H: COC(=O)[C]1CCCC(N(C)C)C1 + hydrogen atom ([H]), 381.0
- C-H: COC(=O)C1[CH]CCC(N(C)C)C1 + hydrogen atom ([H]), 416.8
- C-H: COC(=O)C1C[CH]CC(N(C)C)C1 + hydrogen atom ([H]), 415.3
- C-H: COC(=O)C1CC[CH]C(N(C)C)C1 + hydrogen atom ([H]), 414.3
- C-H: COC(=O)C1CCC[C](N(C)C)C1 + hydrogen atom ([H]), 386.8
- C-H: [CH2]N(C)C1CCCC(C(=O)OC)C1 + hydrogen atom ([H]), 383.7
- C-H: COC(=O)C1[CH]C(N(C)C)CCC1 + hydrogen atom ([H]), 417.4

**CC(N)C(=O)OCN(C)C**

- C-C: methyl radical ([CH3]) + CN(C)COC(=O)[CH]N, 299.1
- C-N: C[CH]C(=O)OCN(C)C + amino radical ([NH2]), 334.9
- C-C: C[CH]N + CN(C)CO[C]=O, 352.0
- C-O: CC(N)[C]=O + CN(C)C[O], 413.7
- C-N: [CH2]OC(=O)C(C)N + C[N]C, 349.6
- C-N: C[N]COC(=O)C(C)N + methyl radical ([CH3]), 343.3
- C-H: [CH2]C(N)C(=O)OCN(C)C + hydrogen atom ([H]), 426.8
- C-H: C[C](N)C(=O)OCN(C)C + hydrogen atom ([H]), 331.5
- N-H: CC([NH])C(=O)OCN(C)C + hydrogen atom ([H]), 422.8
- C-H: CC(N)C(=O)O[CH]N(C)C + hydrogen atom ([H]), 401.4
- C-H: [CH2]N(C)COC(=O)C(C)N + hydrogen atom ([H]), 397.6

**CC(C)(C)c1ccc2nc(C3CC3)[nH]c2c1**

- C-C: methyl radical ([CH3]) + C[C](C)c1ccc2nc(C3CC3)[nH]c2c1, 316.5
- C-C: tert-butyl radical (C[C](C)C) + [c]1ccc2nc(C3CC3)[nH]c2c1, 411.8
- C-C: CC(C)(C)c1ccc2n[c][nH]c2c1 + [CH]1CC1, 500.2
- C-H: [CH2]C(C)(C)c1ccc2nc(C3CC3)[nH]c2c1 + hydrogen atom ([H]), 427.4
- C-H: CC(C)(C)c1[c]cc2nc(C3CC3)[nH]c2c1 + hydrogen atom ([H]), 466.9
- C-H: CC(C)(C)c1c[c]c2nc(C3CC3)[nH]c2c1 + hydrogen atom ([H]), 477.1
- C-H: CC(C)(C)c1ccc2nc([C]3CC3)[nH]c2c1 + hydrogen atom ([H]), 419.4
- C-H: CC(C)(C)c1ccc2nc(C3[CH]C3)[nH]c2c1 + hydrogen atom ([H]), 455.4
- N-H: CC(C)(C)c1ccc2c(c1)[N]C(C1CC1)=N2 + hydrogen atom ([H]), 399.2
- C-H: CC(C)(C)c1[c]c2[nH]c(C3CC3)nc2cc1 + hydrogen atom ([H]), 468.6

**COC(=O)CC(O)C(N)=O**

- C-O: methyl radical ([CH3]) + NC(=O)C(O)CC([O])=O, 377.4
- C-O: methoxy radical (C[O]) + NC(=O)C(O)C[C]=O, 427.2
- C-C: CO[C]=O + [CH2]C(O)C(N)=O, 407.5
- C-C: [CH2]C(=O)OC + NC(=O)[CH]O, 316.1
- C-O: COC(=O)C[CH]C(N)=O + hydroxyl radical ([OH]), 394.5
- C-C: COC(=O)C[CH]O + N[C]=O, 358.6
- C-N: COC(=O)CC(O)[C]=O + amino radical ([NH2]), 431.2
- C-H: [CH2]OC(=O)CC(O)C(N)=O + hydrogen atom ([H]), 418.1
- C-H: COC(=O)[CH]C(O)C(N)=O + hydrogen atom ([H]), 395.0
- C-H: COC(=O)C[C](O)C(N)=O + hydrogen atom ([H]), 358.9
- O-H: COC(=O)CC([O])C(N)=O + hydrogen atom ([H]), 453.0
- N-H: COC(=O)CC(O)C([NH])=O + hydrogen atom ([H]), 486.2

**CCc1ccnc(Cc2ccccc2)c1**

- C-C: methyl radical ([CH3]) + [CH2]c1ccnc(Cc2ccccc2)c1, 329.0
- C-C: ethyl radical ([CH2]C) + [c]1ccnc(Cc2ccccc2)c1, 428.7
- C-C: CCc1c[c]ncc1 + benzyl radical ([CH2]c1ccccc1), 366.1
- C-C: [CH2]c1cc(CC)ccn1 + phenyl radical ([c]1ccccc1), 386.0
- C-H: [CH2]Cc1ccnc(Cc2ccccc2)c1 + hydrogen atom ([H]), 426.8
- C-H: C[CH]c1ccnc(Cc2ccccc2)c1 + hydrogen atom ([H]), 369.3
- C-H: CCc1[c]cnc(Cc2ccccc2)c1 + hydrogen atom ([H]), 474.9
- C-H: CCc1c[c]nc(Cc2ccccc2)c1 + hydrogen atom ([H]), 446.8
- C-H: CCc1ccnc([CH]c2ccccc2)c1 + hydrogen atom ([H]), 346.3
- C-H: CCc1ccnc(Cc2[c]cccc2)c1 + hydrogen atom ([H]), 471.1
- C-H: CCc1ccnc(Cc2c[c]ccc2)c1 + hydrogen atom ([H]), 471.0
- C-H: CCc1ccnc(Cc2cc[c]cc2)c1 + hydrogen atom ([H]), 472.5
- C-H: CCc1[c]c(Cc2ccccc2)ncc1 + hydrogen atom ([H]), 472.5